**Calculated heats of reaction (gas phase, 298.15 K, from a machine-learned potential, ±0.8 kcal/mol)**

reaction: ΔH (kcal/mol)
- CCCC(=O)Nc1cccc(C(C)(C)C)c1 + O[N+](=O)[O-] = CCCC(=O)Nc1cc(C(C)(C)C)ccc1[N+](=O)[O-] + O: -31.5
- CCCC(=O)Nc1cccc(C(C)(C)C)c1 + C = CC(=O)Nc1cccc(C(C)(C)C)c1 + CCC: 3.1
- CCCC(=O)Nc1cccc(C(C)(C)C)c1 + O[N+](=O)[O-] = CCCC(=O)Nc1cc([N+](=O)[O-])cc(C(C)(C)C)c1 + O: -31.4
- CCCC(=O)Nc1cccc(C(C)(C)C)c1 + ClCl = CCCC(=O)Nc1cccc(C(C)(C)C)c1Cl + Cl: -25.7
- CCCC(=O)Nc1cccc(C(C)=O)c1 + ClCl = CCCC(=O)Nc1cccc(C(=O)CCl)c1 + Cl: -24.0
- CCCC(=O)Nc1cccc(C(C)=O)c1 + C = CC + CCC(=O)Nc1cccc(C(C)=O)c1: 2.8
- CCCC(=O)Nc1cccc(C(C)=O)c1 + C#N = CCCC(=O)Nc1cccc(C(C)(O)C#N)c1: -7.9
- CCCC(=O)Nc1cccc(C(C)=O)c1 + O = CCCC(=O)Nc1cccc(C(C)(O)O)c1: -2.5
- CCCC(=O)Nc1cccc(C(F)(F)F)c1 + O = CCCC(=O)O + Nc1cccc(C(F)(F)F)c1: 1.3
- CCCC(=O)Nc1cccc(C(F)(F)F)c1 + ClCl = CCCC(=O)Nc1cccc(C(F)(F)F)c1Cl + Cl: -26.9
- CCCC(=O)Nc1cccc(C(F)(F)F)c1 + O[N+](=O)[O-] = CCCC(=O)Nc1ccc([N+](=O)[O-])c(C(F)(F)F)c1 + O: -22.5
- CCCC(=O)Nc1cccc(C(F)(F)F)c1 + C = CCCC(=O)Nc1cccc(C)c1 + FC(F)F: 5.3
- CCCC(=O)Nc1cccc(C=O)c1 + C#N = CCCC(=O)Nc1cccc(C(O)C#N)c1: -8.1
- CCCC(=O)Nc1cccc(C=O)c1 + O[N+](=O)[O-] = CCCC(=O)Nc1cc(C=O)ccc1[N+](=O)[O-] + O: -28.6
- CCCC(=O)Nc1cccc(C=O)c1 + ClCl = CCCC(=O)Nc1cccc(C=O)c1Cl + Cl: -27.2
- CCCC(=O)Nc1cccc(C=O)c1 + CN = CCCC(=O)Nc1cccc(C=NC)c1 + O: -4.0
- CCCC(=O)Nc1cccc(CC)c1 + ClCl = CCCC(=O)Nc1cc(Cl)cc(CC)c1 + Cl: -29.6
- CCCC(=O)Nc1cccc(CC)c1 + ClCl = CCc1cccc(NC(=O)C(Cl)CC)c1 + Cl: -30.4
- CCCC(=O)Nc1cccc(CC)c1 + O = CCCC(=O)O + CCc1cccc(N)c1: 2.0
- CCCC(=O)Nc1cccc(CC)c1 + C = CC + CCCC(=O)Nc1cccc(C)c1: 2.7
- CCCC(=O)Nc1cccc(CN)c1 + C = CC(=O)Nc1cccc(CN)c1 + CCC: 3.1
- CCCC(=O)Nc1cccc(CN)c1 + ClCl = CCCC(=O)Nc1cc(CN)ccc1Cl + Cl: -30.3
- CCCC(=O)Nc1cccc(CN)c1 + ClCl = CCC(Cl)C(=O)Nc1cccc(CN)c1 + Cl: -30.1
- CCCC(=O)Nc1cccc(CN)c1 + ClCl = CC(Cl)CC(=O)Nc1cccc(CN)c1 + Cl: -31.1
- CCCC(=O)Nc1cccc(Cl)c1 + O[N+](=O)[O-] = CCCC(=O)Nc1cccc(Cl)c1[N+](=O)[O-] + O: -23.7
- CCCC(=O)Nc1cccc(Cl)c1 + ClCl = CCCC(=O)Nc1ccc(Cl)c(Cl)c1 + Cl: -26.9
- CCCC(=O)Nc1cccc(Cl)c1 + O[N+](=O)[O-] = CCCC(=O)Nc1ccc([N+](=O)[O-])c(Cl)c1 + O: -23.6
- CCCC(=O)Nc1cccc(Cl)c1 + C = CC(=O)Nc1cccc(Cl)c1 + CCC: 3.1
- CCCC(=O)Nc1cccc(F)c1 + O[N+](=O)[O-] = CCCC(=O)Nc1cc(F)cc([N+](=O)[O-])c1 + O: -29.3
- CCCC(=O)Nc1cccc(F)c1 + C = CC(=O)Nc1cccc(F)c1 + CCC: 3.1
- CCCC(=O)Nc1cccc(F)c1 + ClCl = CCCC(=O)Nc1cccc(F)c1Cl + Cl: -27.5
- CCCC(=O)Nc1cccc(F)c1 + ClCl = CC(Cl)CC(=O)Nc1cccc(F)c1 + Cl: -31.3